Computed conformers (gas phase, atoms numbered as in the SMILES, hydrogens last, ±0.004 eV)

N[C@H]1CCC(=O)[C@@H](C(=O)O)C1:

conformer	shape	energy above the lowest (eV)
1	H12-N1-C2-C3 62°; C5-C7-C8-O9 179°; C7-C8-O10-H20 1°; hydrogen bond O10-H···O6 1.70 Å	0.000
2	H12-N1-C2-C3 179°; C5-C7-C8-O9 -178°; C7-C8-O10-H20 -1°; hydrogen bond O10-H···O6 1.71 Å	0.007
3	H12-N1-C2-C3 57°; C5-C7-C8-O9 -177°; C7-C8-O10-H20 -2°; hydrogen bond O10-H···O6 1.71 Å	0.036
4	H12-N1-C2-C3 -65°; C5-C7-C8-O9 98°; C7-C8-O10-H20 176°	0.037
5	H12-N1-C2-C3 55°; C5-C7-C8-O9 97°; C7-C8-O10-H20 176°	0.044

O=C(c1nnns1)N1C[C@H]2CC[C@@H]3[C@H](C[C@H]3C(F)(F)F)[C@H]2C1:

conformer	shape	energy above the lowest (eV)
1	O1-C2-C3-N4 175°; O1-C2-N8-C9 177°; C15-C16-C17-F18 171°; C9 on C10 axial; C16 on C13 equatorial; C15 on C14 equatorial; C22 on C21 equatorial	0.000
2	O1-C2-C3-N4 173°; O1-C2-N8-C9 176°; C15-C16-C17-F18 171°; C9 on C10 axial; C16 on C13 equatorial; C15 on C14 equatorial; C22 on C21 equatorial	0.000
3	O1-C2-C3-N4 173°; O1-C2-N8-C9 -2°; C15-C16-C17-F18 51°; C9 on C10 axial; C16 on C13 equatorial; C15 on C14 equatorial; C22 on C21 equatorial	0.005

CS(=O)(=O)[C@H]1CCNc2nncnc21:

conformer	shape	energy above the lowest (eV)
1	C1-S2-C5-C6 165°	0.000
2	C1-S2-C5-C6 165°	0.114
3	C1-S2-C5-C6 -101°	0.187

O=C(O)[C@H](N[C@H]1CO1)[C@@H]1CO1:

conformer	shape	energy above the lowest (eV)
1	O1-C2-O3-H12 -1°; O1-C2-C4-N5 -11°; C2-C4-N5-C6 153°; C4-N5-C6-C7 -144°; C2-C4-C9-C10 -93°	0.000
2	O1-C2-O3-H12 177°; O1-C2-C4-N5 -161°; C2-C4-N5-C6 87°; C4-N5-C6-C7 -29°; C2-C4-C9-C10 -102°; hydrogen bond O3-H···N5 1.97 Å	0.020
3	O1-C2-O3-H12 2°; O1-C2-C4-N5 -144°; C2-C4-N5-C6 72°; C4-N5-C6-C7 -144°; C2-C4-C9-C10 157°	0.044
4	O1-C2-O3-H12 172°; O1-C2-C4-N5 -17°; C2-C4-N5-C6 -65°; C4-N5-C6-C7 -154°; C2-C4-C9-C10 31°; hydrogen bond O3-H···O11 1.75 Å	0.061
5	O1-C2-O3-H12 1°; O1-C2-C4-N5 9°; C2-C4-N5-C6 66°; C4-N5-C6-C7 81°; C2-C4-C9-C10 151°	0.087

O=C(O)[C@H](N[C@@H]1CO1)[C@H]1CO1:

conformer	shape	energy above the lowest (eV)
1	O1-C2-O3-H12 180°; O1-C2-C4-N5 -165°; C2-C4-N5-C6 86°; C4-N5-C6-C7 143°; C2-C4-C9-C10 84°; hydrogen bond O3-H···N5 1.97 Å; hydrogen bond N5-H···O11 2.18 Å	0.000
2	O1-C2-O3-H12 0°; O1-C2-C4-N5 3°; C2-C4-N5-C6 69°; C4-N5-C6-C7 139°; C2-C4-C9-C10 88°	0.014
3	O1-C2-O3-H12 178°; O1-C2-C4-N5 177°; C2-C4-N5-C6 139°; C4-N5-C6-C7 142°; C2-C4-C9-C10 -5°; hydrogen bond O3-H···N5 1.91 Å	0.030
4	O1-C2-O3-H12 -3°; O1-C2-C4-N5 -163°; C2-C4-N5-C6 67°; C4-N5-C6-C7 145°; C2-C4-C9-C10 -31°	0.126

OCC[C@H]1CC[C@H]1C[C@@H]1CCCNC1:

conformer	shape	energy above the lowest (eV)
1	H15-O1-C2-C3 -59°; O1-C2-C3-C4 -176°; C2-C3-C4-C5 77°; C6-C7-C8-C9 -167°; C7-C8-C9-C10 -66°; C8 on C9 equatorial	0.000
2	H15-O1-C2-C3 -62°; O1-C2-C3-C4 -170°; C2-C3-C4-C5 177°; C6-C7-C8-C9 -173°; C7-C8-C9-C10 -165°; C8 on C9 equatorial	0.023
3	H15-O1-C2-C3 -59°; O1-C2-C3-C4 -176°; C2-C3-C4-C5 78°; C6-C7-C8-C9 -62°; C7-C8-C9-C10 -59°; C8 on C9 axial	0.064
4	H15-O1-C2-C3 60°; O1-C2-C3-C4 180°; C2-C3-C4-C5 175°; C6-C7-C8-C9 -67°; C7-C8-C9-C10 71°; C8 on C9 equatorial	0.083
5	H15-O1-C2-C3 -59°; O1-C2-C3-C4 178°; C2-C3-C4-C5 -42°; C6-C7-C8-C9 -162°; C7-C8-C9-C10 -63°; C8 on C9 equatorial	0.098